Calculated electron affinities of radicals (gas phase, 298.15 K, from a machine-learned potential, ±0.02 eV)

radical                  anion                     electron affinity (eV)
NCCC(N)[CH]C(N)=O        NCCC(N)[CH-]C(N)=O        1.667
[NH]C(=O)CC(N)CCN        [NH-]C(=O)CC(N)CCN        3.079
[NH]CCC(N)CC1CC1         [NH-]CCC(N)CC1CC1         1.050
[NH]C(CCN)CC1CC1         [NH-]C(CCN)CC1CC1         1.155
[NH]CCC(N)CCc1ccccc1     [NH-]CCC(N)CCc1ccccc1     1.217
[NH]C(CCN)CCc1ccccc1     [NH-]C(CCN)CCc1ccccc1     1.353
[NH]CCC(N)CN             [NH-]CCC(N)CN             1.171
[NH]C(CN)CCN             [NH-]C(CN)CCN             1.046
[NH]CC(N)CCN             [NH-]CC(N)CCN             1.136
[NH]CCC(N)CS             [NH-]CCC(N)CS             1.332
NCCC(N)C[S]              NCCC(N)C[S-]              2.329
[NH]CCC(N)C[N+](=O)[O-]  [NH-]CCC(N)C[N+](=O)[O-]  1.439
[NH]C(CCN)C[N+](=O)[O-]  [NH-]C(CCN)C[N+](=O)[O-]  1.875
[NH]CCC(N)Cc1ccccc1      [NH-]CCC(N)Cc1ccccc1      1.049
[NH]C(CCN)Cc1ccccc1      [NH-]C(CCN)Cc1ccccc1      1.278
[C]#CCC(O)CBr            [C-]#CCC(O)CBr            3.505
C#CCC([O])CBr            C#CCC([O-])CBr            2.748